# Bond strengths, computed (isolated molecules, 298.15 K, machine-learned potential, ±0.5 kcal/mol)

## Nc1nc(=O)[nH]cc1C1CO1

| bond | radicals formed | bond dissociation enthalpy (kcal/mol) |
| --- | --- | --- |
| C-C | Nc1[c]c[nH]c(=O)n1 + [CH]1CO1 | 112.9 |
| N-H | [NH]c1nc(=O)[nH]cc1C1CO1 + [H] (hydrogen atom) | 111.2 |
| C-H | Nc1nc(=O)[nH][c]c1C1CO1 + [H] (hydrogen atom) | 111.2 |
| C-N | [NH2] (amino radical) + O=c1n[c]c(C2CO2)c[nH]1 | 106.9 |
| C-H | Nc1nc(=O)[nH]cc1C1[CH]O1 + [H] (hydrogen atom) | 103.6 |
| N-H | NC1=NC(=O)[N]C=C1C1CO1 + [H] (hydrogen atom) | 99.5 |
| C-H | Nc1nc(=O)[nH]cc1[C]1CO1 + [H] (hydrogen atom) | 96.9 |

## Nc1nc(=O)[nH]cc1C=O

| bond | radicals formed | bond dissociation enthalpy (kcal/mol) |
| --- | --- | --- |
| C-N | [NH2] (amino radical) + O=Cc1[c]nc(=O)[nH]c1 | 112.6 |
| C-H | Nc1nc(=O)[nH][c]c1C=O + [H] (hydrogen atom) | 111.9 |
| N-H | [NH]c1nc(=O)[nH]cc1C=O + [H] (hydrogen atom) | 111.7 |
| C-C | Nc1[c]c[nH]c(=O)n1 + [CH]=O (formyl radical) | 108.1 |
| N-H | NC1=NC(=O)[N]C=C1C=O + [H] (hydrogen atom) | 106.7 |
| C-H | Nc1nc(=O)[nH]cc1[C]=O + [H] (hydrogen atom) | 91.3 |

## Nc1nc(=O)[nH]cc1CCl

| bond | radicals formed | bond dissociation enthalpy (kcal/mol) |
| --- | --- | --- |
| C-H | Nc1nc(=O)[nH][c]c1CCl + [H] (hydrogen atom) | 112.3 |
| C-N | [NH2] (amino radical) + O=c1n[c]c(CCl)c[nH]1 | 108.6 |
| N-H | [NH]c1nc(=O)[nH]cc1CCl + [H] (hydrogen atom) | 106.7 |
| C-C | Nc1[c]c[nH]c(=O)n1 + [CH2]Cl | 105.3 |
| N-H | NC1=NC(=O)[N]C=C1CCl + [H] (hydrogen atom) | 102.2 |
| C-H | Nc1nc(=O)[nH]cc1[CH]Cl + [H] (hydrogen atom) | 88.3 |
| C-Cl | [CH2]c1c[nH]c(=O)nc1N + [Cl] (chlorine atom) | 72.6 |

## Nc1nc(=O)[nH]cc1Cc1ccccc1

| bond | radicals formed | bond dissociation enthalpy (kcal/mol) |
| --- | --- | --- |
| C-H | Nc1nc(=O)[nH]cc1Cc1cc[c]cc1 + [H] (hydrogen atom) | 113.2 |
| C-H | Nc1nc(=O)[nH]cc1Cc1[c]cccc1 + [H] (hydrogen atom) | 113.1 |
| C-H | Nc1nc(=O)[nH]cc1Cc1c[c]ccc1 + [H] (hydrogen atom) | 112.8 |
| C-H | Nc1nc(=O)[nH][c]c1Cc1ccccc1 + [H] (hydrogen atom) | 112.2 |
| C-N | [NH2] (amino radical) + O=c1n[c]c(Cc2ccccc2)c[nH]1 | 107.4 |
| N-H | [NH]c1nc(=O)[nH]cc1Cc1ccccc1 + [H] (hydrogen atom) | 105.9 |
| N-H | NC1=NC(=O)[N]C=C1Cc1ccccc1 + [H] (hydrogen atom) | 100.2 |
| C-C | Nc1[c]c[nH]c(=O)n1 + [CH2]c1ccccc1 (benzyl radical) | 95.6 |
| C-C | [CH2]c1c[nH]c(=O)nc1N + [c]1ccccc1 (phenyl radical) | 92.0 |
| C-H | Nc1nc(=O)[nH]cc1[CH]c1ccccc1 + [H] (hydrogen atom) | 83.9 |

## Nc1nc(=O)[nH]cc1F

| bond | radicals formed | bond dissociation enthalpy (kcal/mol) |
| --- | --- | --- |
| C-F | Nc1[c]c[nH]c(=O)n1 + [F] (fluorine atom) | 123.9 |
| C-H | Nc1nc(=O)[nH][c]c1F + [H] (hydrogen atom) | 114.8 |
| N-H | [NH]c1nc(=O)[nH]cc1F + [H] (hydrogen atom) | 108.3 |
| C-N | [NH2] (amino radical) + O=c1n[c]c(F)c[nH]1 | 108.3 |
| N-H | NC1=NC(=O)[N]C=C1F + [H] (hydrogen atom) | 98.1 |

## Nc1nc(=O)[nH]cc1O

| bond | radicals formed | bond dissociation enthalpy (kcal/mol) |
| --- | --- | --- |
| C-H | Nc1nc(=O)[nH][c]c1O + [H] (hydrogen atom) | 112.7 |
| C-O | Nc1[c]c[nH]c(=O)n1 + [OH] (hydroxyl radical) | 109.8 |
| C-N | [NH2] (amino radical) + O=c1n[c]c(O)c[nH]1 | 106.3 |
| N-H | [NH]c1nc(=O)[nH]cc1O + [H] (hydrogen atom) | 98.5 |
| N-H | NC1=NC(=O)[N]C=C1O + [H] (hydrogen atom) | 93.5 |
| O-H | Nc1nc(=O)[nH]cc1[O] + [H] (hydrogen atom) | 73.7 |